**Conformers, computed (isolated molecules, atoms numbered as in the SMILES, hydrogens last, machine-learned potential, ±0.1 kcal/mol)**

CC(C)(C)/N=C/C=C/c1ccc(Cl)cc1:

| conformer | shape | energy above the lowest (kcal/mol) |
| --- | --- | --- |
| 1 | C1-C2-N5-C6 -120°; N5-C6-C7-C8 180°; C7-C8-C9-C10 -1° | 0.00 |
| 2 | C1-C2-N5-C6 66°; N5-C6-C7-C8 3°; C7-C8-C9-C10 -174° | 3.72 |

CC(C)/C=C/C=N/[C@@H]1CO1:

| conformer | shape | energy above the lowest (kcal/mol) |
| --- | --- | --- |
| 1 | C1-C2-C4-C5 -119°; C4-C5-C6-N7 179°; C6-N7-C8-C9 78° | 0.00 |
| 2 | C1-C2-C4-C5 -123°; C4-C5-C6-N7 180°; C6-N7-C8-C9 78° | 0.20 |
| 3 | C1-C2-C4-C5 1°; C4-C5-C6-N7 -179°; C6-N7-C8-C9 -150° | 1.54 |
| 4 | C1-C2-C4-C5 -119°; C4-C5-C6-N7 6°; C6-N7-C8-C9 78° | 2.78 |
| 5 | C1-C2-C4-C5 123°; C4-C5-C6-N7 0°; C6-N7-C8-C9 -151° | 4.16 |

CC(C)/C=C/C=N\[C@@H]1CO1:

| conformer | shape | energy above the lowest (kcal/mol) |
| --- | --- | --- |
| 1 | C1-C2-C4-C5 115°; C4-C5-C6-N7 176°; C6-N7-C8-C9 103° | 0.00 |
| 2 | C1-C2-C4-C5 -123°; C4-C5-C6-N7 178°; C6-N7-C8-C9 103° | 0.06 |
| 3 | C1-C2-C4-C5 -4°; C4-C5-C6-N7 177°; C6-N7-C8-C9 102° | 0.07 |
| 4 | C1-C2-C4-C5 119°; C4-C5-C6-N7 180°; C6-N7-C8-C9 -133° | 1.18 |
| 5 | C1-C2-C4-C5 -1°; C4-C5-C6-N7 -180°; C6-N7-C8-C9 -132° | 1.31 |

CC(C)/C=C\C=N/[C@@H]1CO1:

| conformer | shape | energy above the lowest (kcal/mol) |
| --- | --- | --- |
| 1 | C1-C2-C4-C5 117°; C4-C5-C6-N7 178°; C6-N7-C8-C9 107° | 0.00 |
| 2 | C1-C2-C4-C5 -118°; C4-C5-C6-N7 -178°; C6-N7-C8-C9 -121° | 0.84 |
| 3 | C1-C2-C4-C5 -115°; C4-C5-C6-N7 -59°; C6-N7-C8-C9 -168° | 1.98 |
| 4 | C1-C2-C4-C5 61°; C4-C5-C6-N7 179°; C6-N7-C8-C9 105° | 3.27 |

CC(C)/C=C\C=N\[C@@H]1CO1:

| conformer | shape | energy above the lowest (kcal/mol) |
| --- | --- | --- |
| 1 | C1-C2-C4-C5 114°; C4-C5-C6-N7 -180°; C6-N7-C8-C9 78° | 0.00 |
| 2 | C1-C2-C4-C5 116°; C4-C5-C6-N7 -179°; C6-N7-C8-C9 -150° | 1.54 |
| 3 | C1-C2-C4-C5 113°; C4-C5-C6-N7 -177°; C6-N7-C8-C9 -150° | 1.56 |
| 4 | C1-C2-C4-C5 116°; C4-C5-C6-N7 179°; C6-N7-C8-C9 76° | 3.33 |
| 5 | C1-C2-C4-C5 63°; C4-C5-C6-N7 -178°; C6-N7-C8-C9 -149° | 4.70 |

CC(C)/C=C/C=N/C=O:

| conformer | shape | energy above the lowest (kcal/mol) |
| --- | --- | --- |
| 1 | C1-C2-C4-C5 119°; C4-C5-C6-N7 -180°; C6-N7-C8-O9 44° | 0.00 |
| 2 | C1-C2-C4-C5 -3°; C4-C5-C6-N7 179°; C6-N7-C8-O9 179° | 1.26 |
| 3 | C1-C2-C4-C5 -119°; C4-C5-C6-N7 0°; C6-N7-C8-O9 -180° | 3.27 |
| 4 | C1-C2-C4-C5 121°; C4-C5-C6-N7 -1°; C6-N7-C8-O9 179° | 3.47 |